## Tautomeric equilibria, computed (gas phase, 298.15 K, ±0.03 eV)

tautomer A                                  tautomer B                                  ΔH (A to B) (eV)  ΔG (A to B) (eV)
O=[N+]([O-])COC(=S)Cc1ccc([N+](=O)[O-])cc1  O=[N+]([O-])COC(S)=Cc1ccc([N+](=O)[O-])cc1  0.441             0.427
O=[N+]([O-])COC(=S)Cc1ccc([N+](=O)[O-])cc1  O=[N+]([O-])c1ccc(CC(=S)OC=[N+]([O-])O)cc1  0.693             0.668
O=[N+]([O-])COC(=S)Cc1ccc([N+](=O)[O-])cc1  O=[N+]([O-])c1ccc(C=C(S)OC=[N+]([O-])O)cc1  1.128             1.076
O=[N+]([O-])c1ccc(COC(=S)CBr)cc1            O=[N+]([O-])c1ccc(COC(S)=CBr)cc1            0.633             0.618
OB(O)CC(=S)OCCl                             OB(O)C=C(S)OCCl                             0.476             0.464
OB(O)COC(=S)CBr                             OB(O)COC(S)=CBr                             0.649             0.614